**Proton affinities (calculated, gas phase, 298.15 K, from a machine-learned potential, ±2 kJ/mol)**

**CNC1(S(C)(=O)=O)CC(NO)C1**

ion formed: atom, proton affinity (kJ/mol)
C[NH2+]C1(S(C)(=O)=O)CC(NO)C1: N, 938.4
CNC1(S(C)(=O)=O)CC([NH2+]O)C1: N, 930.2

**COCNCO**

COC[NH2+]CO: N, 894.7
C[OH+]CNCO: O, 869.4